# Acidities (calculated, gas phase, 298.15 K, ±0.4 kcal/mol)

## O=CCCC1CO1

| ion formed | atom | deprotonation enthalpy (kcal/mol) |
| --- | --- | --- |
| O=C[CH-]CC1CO1 | C | 360.9 |

## O=CCCC=O

| ion formed | atom | deprotonation enthalpy (kcal/mol) |
| --- | --- | --- |
| O=C[CH-]CC=O | C | 354.0 |